Computed bond lengths and angles of CSc1cccc(OCC(C)=O)c1 (gas phase, atoms numbered as in the SMILES, hydrogens last)

bond	length (Å)
C1-S2	1.796
S2-C3	1.758
C3:C4	1.395
C4:C5	1.389
C5:C6	1.387
C6:C7	1.391
C7-O8	1.368
O8-C9	1.411
C9-C10	1.525
C10-C11	1.501
C10=O12	1.211
C7:C13	1.394
C13:C3	1.397

angle	value (degrees)
C1-S2-C3	102.8
S2-C3-C4	116.9
S2-C3-C13	123.1
C4-C3-C13	120.0
C3-C4-C5	119.6
C4-C5-C6	121.1
C5-C6-C7	119.0
C6-C7-O8	115.8
C6-C7-C13	120.9
O8-C7-C13	123.3
C7-O8-C9	116.9
O8-C9-C10	113.8
C9-C10-C11	117.2
C9-C10-O12	119.5